## Enthalpies of isomers (calculated, gas phase, 298.15 K)

### C9H16O4S (±0.01 eV)

isomer,enthalpy above the lowest of these (eV)
C=C[C@@H](CCO)OC/C=C/S(C)(=O)=O,0.000
C=C[C@@H](CCO)OC/C=C\S(C)(=O)=O,0.115

### C13H16ClNO2S (±0.03 eV)

isomer,enthalpy above the lowest of these (eV)
CCc1cc(Cl)c(O)c(C(=O)N[C@@H]2CCCS2)c1,0.000
CCOc1nc2c(Cl)c(CC)c(OCC)cc2s1,1.003

### C4H7ClO (±0.007 eV)

isomer,enthalpy above the lowest of these (eV)
C[C@@H](Cl)[C@@H]1CO1,0.000
C[C@@H](Cl)[C@H]1CO1,0.043